Bond lengths and angles, calculated (gas phase, atoms numbered as in the SMILES, hydrogens last)

c1ccc(CC[C@H]2CCNC2)nc1:

bond,length (Å)
C1:C2,1.388
C2:C3,1.388
C3:C4,1.394
C4-C5,1.502
C5-C6,1.530
C6-C7,1.521
C7-C8,1.549
C8-C9,1.535
C9-N10,1.462
N10-C11,1.459
C4:N12,1.340
N12:C13,1.334
C13:C1,1.389
C11-C7,1.529
C1-H14,1.080
C2-H15,1.081
C3-H16,1.081
C5-H17,1.091
C5-H18,1.091
C6-H19,1.092
C6-H20,1.094
C7-H21,1.091
C8-H22,1.089
C8-H23,1.090
C9-H24,1.099
C9-H25,1.088
N10-H26,1.011
C11-H27,1.089
C11-H28,1.102
C13-H29,1.083

angle,value (degrees)
C2-C1-C13,118.1
C1-C2-C3,118.6
C2-C3-C4,119.3
C3-C4-C5,121.6
C3-C4-N12,122.2
C5-C4-N12,116.2
C4-C5-C6,111.9
C5-C6-C7,113.4
C6-C7-C8,114.5
C6-C7-C11,113.2
C8-C7-C11,103.4
C7-C8-C9,104.8
C8-C9-N10,103.1
C9-N10-C11,103.9

O=[N+]([O-])C/C=C\C[N+](=O)[O-]:

bond,length (Å)
O1=N2,1.222
N2-O3,1.218
N2-C4,1.502
C4-C5,1.498
C5=C6,1.334
C6-C7,1.498
C7-N8,1.502
N8=O9,1.218
N8-O10,1.222
C4-H11,1.084
C4-H12,1.084
C5-H13,1.082
C6-H14,1.082
C7-H15,1.084
C7-H16,1.084

angle,value (degrees)
O1-N2-O3,125.7
O1-N2-C4,116.6
O3-N2-C4,117.7
N2-C4-C5,108.8
C4-C5-C6,124.5
C5-C6-C7,124.5
C6-C7-N8,108.8
C7-N8-O9,117.7
C7-N8-O10,116.5
O9-N8-O10,125.7

C=CC[C@H]1N[C@H]1P(C)C:

bond,length (Å)
C1=C2,1.332
C2-C3,1.498
C3-C4,1.509
C4-N5,1.464
N5-C6,1.487
C6-P7,1.822
P7-C8,1.836
P7-C9,1.837
C6-C4,1.485
C1-H10,1.081
C1-H11,1.083
C2-H12,1.085
C3-H13,1.094
C3-H14,1.091
C4-H15,1.084
N5-H16,1.018
C6-H17,1.087
C8-H18,1.091
C8-H19,1.090
C8-H20,1.089
C9-H21,1.089
C9-H22,1.089
C9-H23,1.091

angle,value (degrees)
C1-C2-C3,124.3
C2-C3-C4,111.4
C3-C4-N5,120.6
C3-C4-C6,122.6
N5-C4-C6,60.6
C4-N5-C6,60.4
N5-C6-P7,118.9
N5-C6-C4,59.0
P7-C6-C4,122.1
C6-P7-C8,99.0
C6-P7-C9,98.0
C8-P7-C9,99.3